Enthalpies of homolysis (calculated, isolated molecules, 298.15 K, ±2 kJ/mol)

CCc1cc(OC)n[nH]1

bond: radicals formed | enthalpy of homolysis (kJ/mol)
C-C: [CH3] + [CH2]c1cc(OC)n[nH]1 | 324.2
C-C: [CH2]C + COc1c[c][nH]n1 | 458.6
C-O: CCc1c[c]n[nH]1 + C[O] | 450.1
C-O: CCc1cc([O])n[nH]1 + [CH3] | 269.6
C-H: [CH2]Cc1cc(OC)n[nH]1 + [H] | 423.9
C-H: C[CH]c1cc(OC)n[nH]1 + [H] | 366.0
C-H: CCc1[c]c(OC)n[nH]1 + [H] | 508.7
C-H: [CH2]Oc1cc(CC)[nH]n1 + [H] | 411.6
N-H: CCC1=CC(OC)=N[N]1 + [H] | 401.9

CCc1cc(S(C)(=O)=O)[nH]n1

C-C: [CH3] + [CH2]c1cc(S(C)(=O)=O)[nH]n1 | 336.4
C-C: [CH2]C + CS(=O)(=O)c1c[c]n[nH]1 | 457.2
C-S: CCc1c[c][nH]n1 + C[S](=O)=O | 365.0
C-S: CCc1cc([S](=O)=O)[nH]n1 + [CH3] | 305.7
C-H: [CH2]Cc1cc(S(C)(=O)=O)[nH]n1 + [H] | 425.5
C-H: C[CH]c1cc(S(C)(=O)=O)[nH]n1 + [H] | 374.4
C-H: CCc1[c]c(S(C)(=O)=O)[nH]n1 + [H] | 507.4
C-H: [CH2]S(=O)(=O)c1cc(CC)n[nH]1 + [H] | 435.6
N-H: CCC1=N[N]C(S(C)(=O)=O)=C1 + [H] | 449.1

CCc1cc(SC)[nH]n1

C-C: [CH3] + [CH2]c1cc(SC)[nH]n1 | 333.9
C-C: [CH2]C + CSc1c[c]n[nH]1 | 451.1
C-S: CCc1c[c][nH]n1 + C[S] | 387.7
C-S: CCc1cc([S])[nH]n1 + [CH3] | 261.2
C-H: [CH2]Cc1cc(SC)[nH]n1 + [H] | 424.9
C-H: C[CH]c1cc(SC)[nH]n1 + [H] | 374.9
C-H: CCc1[c]c(SC)[nH]n1 + [H] | 504.2
C-H: [CH2]Sc1cc(CC)n[nH]1 + [H] | 397.9
N-H: CCC1=N[N]C(SC)=C1 + [H] | 403.6

CCc1cc([N+](=O)[O-])[nH]n1

C-C: [CH3] + [CH2]c1cc([N+](=O)[O-])[nH]n1 | 336.6
C-C: [CH2]C + O=[N+]([O-])c1c[c]n[nH]1 | 459.0
C-H: [CH2]Cc1cc([N+](=O)[O-])[nH]n1 + [H] | 425.6
C-H: C[CH]c1cc([N+](=O)[O-])[nH]n1 + [H] | 374.3
C-H: CCc1[c]c([N+](=O)[O-])[nH]n1 + [H] | 510.3
N-H: CCC1=N[N]C([N+](=O)[O-])=C1 + [H] | 454.3
C-N: CCc1c[c][nH]n1 + O=[N+][O-] | 319.6

CCc1cc([N+](=O)[O-])n[nH]1

C-C: [CH3] + [CH2]c1cc([N+](=O)[O-])n[nH]1 | 328.6
C-C: [CH2]C + O=[N+]([O-])c1c[c][nH]n1 | 465.7
C-H: [CH2]Cc1cc([N+](=O)[O-])n[nH]1 + [H] | 424.6
C-H: C[CH]c1cc([N+](=O)[O-])n[nH]1 + [H] | 367.5
C-H: CCc1[c]c([N+](=O)[O-])n[nH]1 + [H] | 513.8
N-H: CCC1=CC([N+](=O)[O-])=N[N]1 + [H] | 455.0
C-N: CCc1c[c]n[nH]1 + O=[N+][O-] | 312.2

CN(C)c1cc(-c2ccccc2)n[nH]1

C-N: [CH3] + C[N]c1cc(-c2ccccc2)n[nH]1 | 272.4
C-N: C[N]C + [c]1cc(-c2ccccc2)n[nH]1 | 424.6
C-C: CN(C)c1c[c]n[nH]1 + [c]1ccccc1 | 516.7
C-H: [CH2]N(C)c1cc(-c2ccccc2)n[nH]1 + [H] | 381.9
C-H: CN(C)c1[c]c(-c2ccccc2)n[nH]1 + [H] | 501.0
C-H: CN(C)c1cc(-c2[c]cccc2)n[nH]1 + [H] | 469.3
C-H: CN(C)c1cc(-c2c[c]ccc2)n[nH]1 + [H] | 469.9
C-H: CN(C)c1cc(-c2cc[c]cc2)n[nH]1 + [H] | 471.7
N-H: CN(C)C1=CC(c2ccccc2)=N[N]1 + [H] | 355.6